Calculated heats of reaction (gas phase, 298.15 K, machine-learned potential, ±0.03 eV)

reaction: type, heat of reaction (eV), ΔG (eV)
- Cn1nnc(CN)n1 + C = CN + Cc1nnn(C)n1: exchange of groups with methane, 0.130, 0.032
- Cn1nnc(CN)n1 + ClCl = Cn1nnc(C(N)Cl)n1 + Cl: chlorination of a saturated carbon, -1.424, -1.386
- O=Cc1cnc(C=O)nc1 + O = O=Cc1cnc(C(O)O)nc1: hydration of the carbonyl group, -0.446, 0.047
- O=Cc1cnc(C=O)nc1 + CN = CN=Cc1cnc(C=O)nc1 + O: imine formation with methylamine, -0.332, -0.272
- CC(=O)C1COC(C(N)=O)C1 + CN = CN=C(C)C1COC(C(N)=O)C1 + O: imine formation with methylamine, -0.004, 0.007
- CC(=O)C1COC(C(N)=O)C1 + C = CC + NC(=O)C1CC(C=O)CO1: exchange of groups with methane, 0.486, 0.426
- CN(C)c1ccc2cc(F)oc2c1 + ClCl = CN(C)c1ccc2cc(F)oc2c1Cl + Cl: chlorination of the aromatic ring, -1.113, -1.068
- CN(C)c1ccc2cc(F)oc2c1 + O[N+](=O)[O-] = CN(C)c1cc2oc(F)cc2cc1[N+](=O)[O-] + O: nitration of the aromatic ring with nitric acid, -1.062, -0.989
- O=C1OC([N+](=O)[O-])CC1F + ClCl = O=C1OC([N+](=O)[O-])C(Cl)C1F + Cl: chlorination of a saturated carbon, -1.030, -0.995
- O=C1OC([N+](=O)[O-])CC1F + 3 [H][H] = NC1CC(F)C(=O)O1 + 2 O: reduction of the nitro group with hydrogen, -4.912, -4.764
- CC(=O)OC1CC(O)OC1=O + ClCl = CC(=O)OC1C(=O)OC(O)C1Cl + Cl: chlorination of a saturated carbon, -1.093, -1.093
- CC(=O)OC1CC(O)OC1=O = CC(=O)OC1C=COC1=O + O: loss of water, 0.862, 0.316